## Vibrations (computed, gas phase, harmonic)

### C=C=C[N+](=O)[O-], C3H3NO2

Harmonic vibrations (cm^-1): 77, 149, 340, 395, 488, 521, 758, 777, 853, 896, 953, 1002, 1114, 1314, 1382, 1462, 1602, 2026, 3149, 3240, 3252
Zero-point energy: 154.0 kJ/mol
Entropy at 298.15 K (vibrations below 60 cm^-1 counted as 60): 321.2 J/(mol K)
Rotational constants (GHz): 11.242, 2.322, 1.951

### C=C=Cc1ccc(C)cc1, C10H10

Harmonic vibrations (cm^-1): 24, 48, 106, 137, 276, 296, 311, 371, 401, 412, 466, 593, 605, 649, 730, 768, 834, 848, 851, 871, 894, 964, 986, 1008, 1016, 1039, 1064, 1085, 1132, 1200, 1222, 1244, 1307, 1337, 1375, 1418, 1443, 1480, 1496, 1503, 1556, 1621, 1663, 2005, 3038, 3104, 3127, 3131, 3150, 3168, 3170, 3184, 3188, 3214
Zero-point energy: 431.4 kJ/mol
Entropy at 298.15 K (vibrations below 60 cm^-1 counted as 60): 405.2 J/(mol K)
Rotational constants (GHz): 4.164, 0.695, 0.600

### C=C=Cc1ccc(F)cc1, C9H7F

Harmonic vibrations (cm^-1): 48, 106, 147, 293, 306, 330, 395, 421, 422, 488, 592, 603, 644, 734, 780, 828, 852, 858, 874, 893, 958, 979, 1015, 1033, 1084, 1115, 1177, 1220, 1267, 1305, 1322, 1374, 1446, 1484, 1553, 1641, 1658, 2007, 3132, 3151, 3185, 3188, 3215, 3217, 3218
Zero-point energy: 338.3 kJ/mol
Entropy at 298.15 K (vibrations below 60 cm^-1 counted as 60): 383.4 J/(mol K)
Rotational constants (GHz): 4.243, 0.684, 0.591

### C=C=Cc1ccc(OC)cc1, C10H10O

Harmonic vibrations (cm^-1): 42, 92, 100, 152, 228, 257, 303, 331, 334, 386, 422, 493, 498, 606, 606, 647, 739, 765, 821, 849, 849, 871, 892, 947, 982, 1017, 1029, 1079, 1090, 1129, 1183, 1194, 1214, 1225, 1282, 1318, 1338, 1383, 1453, 1479, 1485, 1506, 1518, 1555, 1628, 1662, 2005, 3021, 3089, 3129, 3146, 3158, 3176, 3182, 3206, 3212, 3220
Zero-point energy: 445.7 kJ/mol
Entropy at 298.15 K (vibrations below 60 cm^-1 counted as 60): 416.2 J/(mol K)
Rotational constants (GHz): 4.075, 0.512, 0.457

### C=C=Cc1ccc([N+](=O)[O-])cc1, C9H7NO2

Harmonic vibrations (cm^-1): 40, 58, 97, 114, 221, 277, 319, 333, 341, 418, 450, 518, 537, 596, 638, 684, 706, 772, 822, 848, 872, 873, 877, 897, 986, 999, 1010, 1033, 1085, 1124, 1134, 1198, 1223, 1312, 1341, 1374, 1385, 1443, 1482, 1537, 1582, 1646, 1652, 2006, 3135, 3156, 3190, 3194, 3220, 3235, 3236
Zero-point energy: 366.2 kJ/mol
Entropy at 298.15 K (vibrations below 60 cm^-1 counted as 60): 423.3 J/(mol K)
Rotational constants (GHz): 3.087, 0.444, 0.390

### C=C=Cc1ccccc1, C9H8

Harmonic vibrations (cm^-1): 53, 115, 205, 310, 320, 410, 434, 442, 607, 627, 639, 706, 776, 828, 856, 871, 893, 932, 989, 1004, 1015, 1017, 1048, 1082, 1107, 1172, 1198, 1222, 1310, 1351, 1381, 1468, 1497, 1534, 1630, 1650, 2006, 3132, 3150, 3174, 3179, 3189, 3197, 3209, 3215
Zero-point energy: 359.8 kJ/mol
Entropy at 298.15 K (vibrations below 60 cm^-1 counted as 60): 365.5 J/(mol K)
Rotational constants (GHz): 4.626, 1.000, 0.827